Conformers (computed, gas phase, atoms numbered as in the SMILES, hydrogens last, ±0.004 eV):

CCc1ccc(B(O)O)c(C)c1Oc1cccnn1:

conformer,shape,ΔE (eV)
1,C1-C2-C3-C4 101°; C5-C6-B7-O8 132°; C6-B7-O8-H27 -3°; C6-B7-O9-H28 -6°; C10-C12-O13-C14 81°,0.000
2,C1-C2-C3-C4 -90°; C5-C6-B7-O8 -8°; C6-B7-O8-H27 178°; C6-B7-O9-H28 -178°; C10-C12-O13-C14 79°,0.055
3,C1-C2-C3-C4 101°; C5-C6-B7-O8 168°; C6-B7-O8-H27 -178°; C6-B7-O9-H28 178°; C10-C12-O13-C14 82°,0.057

CC(=O)N[P@@H]CCC#N:

conformer,shape,ΔE (eV)
1,C1-C2-N4-P5 170°; C2-N4-P5-C6 -52°; N4-P5-C6-C7 -76°; P5-C6-C7-C8 68°,0.000
2,C1-C2-N4-P5 -178°; C2-N4-P5-C6 -75°; N4-P5-C6-C7 41°; P5-C6-C7-C8 -75°,0.041
3,C1-C2-N4-P5 -176°; C2-N4-P5-C6 -61°; N4-P5-C6-C7 -73°; P5-C6-C7-C8 -178°,0.079
4,C1-C2-N4-P5 -174°; C2-N4-P5-C6 -61°; N4-P5-C6-C7 -73°; P5-C6-C7-C8 -178°,0.080
5,C1-C2-N4-P5 -177°; C2-N4-P5-C6 -59°; N4-P5-C6-C7 -69°; P5-C6-C7-C8 -62°,0.080

C[C@@]1(C(N)=O)CC[C@@H]2CCCC[C@@H]21:

conformer,shape,ΔE (eV)
1,C1-C2-C3-N4 -54°; C2-C3-N4-H17 -12°; C7 on C8 axial; C2 on C13 equatorial,0.000
2,C1-C2-C3-N4 106°; C2-C3-N4-H17 -4°; C7 on C8 axial; C2 on C13 equatorial,0.004
3,C1-C2-C3-N4 139°; C2-C3-N4-H17 12°; C7 on C8 axial; C2 on C13 equatorial,0.074
4,C1-C2-C3-N4 129°; C2-C3-N4-H17 1°; C7 on C8 equatorial; C2 on C13 axial,0.105
5,C1-C2-C3-N4 -52°; C2-C3-N4-H17 -171°,0.150

C[C@@]1(C(N)=O)CC[C@@H]2CCCC[C@H]21:

conformer,shape,ΔE (eV)
1,C1-C2-C3-N4 -4°; C2-C3-N4-H17 177°; C7 on C8 equatorial; C2 on C13 equatorial,0.000
2,C1-C2-C3-N4 62°; C2-C3-N4-H17 174°; C7 on C8 equatorial; C2 on C13 equatorial,0.023
3,C1-C2-C3-N4 -60°; C2-C3-N4-H17 -172°,0.294
4,C1-C2-C3-N4 60°; C2-C3-N4-H17 175°,0.309